## Computed proton affinities (gas phase, 298.15 K, from a machine-learned potential, ±0.02 eV)

### CP(C)c1[nH]nnc1Cl

ion formed             atom  proton affinity (eV)
CP(C)c1[nH]n[nH+]c1Cl  N     9.278
C[PH+](C)c1[nH]nnc1Cl  P     9.179
CP(C)c1[nH][nH+]nc1Cl  N     8.817

### CP(C)c1c(C#N)c(CN)c(C=O)c(Cl)c1SCOc1nn[nH]n1

ion formed                                         atom  proton affinity (eV)
C[PH+](C)c1c(C#N)c(CN)c(C=O)c(Cl)c1SCOc1nn[nH]n1   P     10.002
CP(C)c1c(C#N)c(C[NH3+])c(C=O)c(Cl)c1SCOc1nn[nH]n1  N     9.770
CP(C)c1c(C#[NH+])c(CN)c(C=O)c(Cl)c1SCOc1nn[nH]n1   N     8.170

### CP(C)c1c(Cl)cccc1P(C)CCc1ccnnc1Cl

ion formed                             atom  proton affinity (eV)
CP(CCc1ccnnc1Cl)c1cccc(Cl)c1[PH+](C)C  P     10.282
CP(C)c1c(Cl)cccc1[PH+](C)CCc1ccnnc1Cl  P     10.074
CP(C)c1c(Cl)cccc1P(C)CCc1cc[nH+]nc1Cl  N     9.823
CP(C)c1c(Cl)cccc1P(C)CCc1ccn[nH+]c1Cl  N     9.787

### CP(C)c1c(O)nc(Cl)nc1NC(=O)c1ccc(C(N)=O)nc1

ion formed                                      atom  proton affinity (eV)
C[PH+](C)c1c(O)nc(Cl)nc1NC(=O)c1ccc(C(N)=O)nc1  P     10.047
CP(C)c1c(O)nc(Cl)[nH+]c1NC(=O)c1ccc(C(N)=O)nc1  N     9.894
CP(C)c1c(O)nc(Cl)nc1NC(=O)c1ccc(C(N)=O)[nH+]c1  N     9.724
CP(C)c1c(O)nc(Cl)nc1NC(=[OH+])c1ccc(C(N)=O)nc1  O     9.721
CP(C)c1c(O)nc(Cl)nc1NC(=O)c1ccc(C(N)=[OH+])nc1  O     9.431
CP(C)c1c(NC(=O)c2ccc(C(N)=O)nc2)nc(Cl)[nH+]c1O  N     9.274

### CP(C)c1c[nH]cn1

ion formed           atom  proton affinity (eV)
C[PH+](C)c1c[nH]cn1  P     10.101
CP(C)c1c[nH]c[nH+]1  N     9.909

### CP(C)c1c[nH]nn1

ion formed           atom  proton affinity (eV)
C[PH+](C)c1c[nH]nn1  P     9.744
CP(C)c1c[nH]n[nH+]1  N     9.501
CP(C)c1c[nH][nH+]n1  N     8.881

### CP(C)c1cc(Br)nnc1NN

ion formed                atom  proton affinity (eV)
CP(C)c1cc(Br)n[nH+]c1NN   N     10.075
CP(C)c1cc(Br)[nH+]nc1NN   N     9.805
C[PH+](C)c1cc(Br)nnc1NN   P     9.607
CP(C)c1cc(Br)nnc1N[NH3+]  N     9.286
CP(C)c1cc(Br)nnc1[NH2+]N  N     8.985